Calculated positions (Å), a relaxed molecule. Atoms in the order of the SMILES, hydrogens last

## CC(C)/C(O)=C\C(=O)CCO

{"atoms": ["C", "C", "C", "C", "O", "C", "C", "O", "C", "C", "O", "H", "H", "H", "H", "H", "H", "H", "H", "H", "H", "H", "H", "H", "H"],
 "positions": [[2.991, 0.594, 0.479], [1.526, 1.019, 0.375], [1.386, 2.538, 0.486], [0.936, 0.549, -0.918], [1.658, 0.977, -1.979], [-0.169, -0.208, -1.091], [-1.046, -0.739, -0.045], [-0.95, -0.484, 1.148], [-2.14, -1.663, -0.543], [-2.957, -2.258, 0.589], [-3.658, -1.267, 1.314], [3.59, 1.062, -0.299], [3.097, -0.487, 0.39], [3.389, 0.896, 1.446], [0.954, 0.554, 1.171], [1.783, 2.871, 1.444], [1.94, 3.038, -0.308], [0.342, 2.841, 0.427], [1.238, 0.68, -2.791], [-0.447, -0.47, -2.107], [-2.789, -1.092, -1.214], [-1.681, -2.453, -1.144], [-3.707, -2.935, 0.184], [-2.304, -2.833, 1.249], [-2.978, -0.73, 1.732]]}